Tautomeric equilibria (computed, isolated molecules, 298.15 K, ±1.9 kJ/mol)

tautomer A	tautomer B	ΔH (A to B) (kJ/mol)	ΔG (A to B) (kJ/mol)	B at equilibrium (%)
OC1=CC(C2CCC2)CO1	O=C1CC(C2CCC2)CO1	-101.8	-99.9	>99